Enthalpies of homolysis, calculated (isolated molecules, 298.15 K, from a machine-learned potential, ±2 kJ/mol):

**CC(=O)NCc1cccc(C2CO2)c1**

{"bond": "C-H", "radicals_formed": "CC(=O)NCc1[c]c(C2CO2)ccc1 + hydrogen atom ([H])", "enthalpy_of_homolysis_kj_per_mol": 475}
{"bond": "C-H", "radicals_formed": "CC(=O)NCc1cc[c]c(C2CO2)c1 + hydrogen atom ([H])", "enthalpy_of_homolysis_kj_per_mol": 473}
{"bond": "C-H", "radicals_formed": "CC(=O)NCc1[c]ccc(C2CO2)c1 + hydrogen atom ([H])", "enthalpy_of_homolysis_kj_per_mol": 472}
{"bond": "C-H", "radicals_formed": "CC(=O)NCc1c[c]cc(C2CO2)c1 + hydrogen atom ([H])", "enthalpy_of_homolysis_kj_per_mol": 471}
{"bond": "C-C", "radicals_formed": "CC(=O)NCc1c[c]ccc1 + [CH]1CO1", "enthalpy_of_homolysis_kj_per_mol": 460}
{"bond": "N-H", "radicals_formed": "CC(=O)[N]Cc1cccc(C2CO2)c1 + hydrogen atom ([H])", "enthalpy_of_homolysis_kj_per_mol": 452}
{"bond": "C-H", "radicals_formed": "CC(=O)NCc1cccc(C2[CH]O2)c1 + hydrogen atom ([H])", "enthalpy_of_homolysis_kj_per_mol": 435}
{"bond": "C-H", "radicals_formed": "[CH2]C(=O)NCc1cccc(C2CO2)c1 + hydrogen atom ([H])", "enthalpy_of_homolysis_kj_per_mol": 412}
{"bond": "C-N", "radicals_formed": "acetyl radical (C[C]=O) + [NH]Cc1cccc(C2CO2)c1", "enthalpy_of_homolysis_kj_per_mol": 408}
{"bond": "C-H", "radicals_formed": "CC(=O)NCc1cccc([C]2CO2)c1 + hydrogen atom ([H])", "enthalpy_of_homolysis_kj_per_mol": 407}
{"bond": "C-C", "radicals_formed": "[CH2]NC(C)=O + [c]1cccc(C2CO2)c1", "enthalpy_of_homolysis_kj_per_mol": 404}
{"bond": "C-C", "radicals_formed": "methyl radical ([CH3]) + O=[C]NCc1cccc(C2CO2)c1", "enthalpy_of_homolysis_kj_per_mol": 371}
{"bond": "C-N", "radicals_formed": "CC([NH])=O + [CH2]c1cccc(C2CO2)c1", "enthalpy_of_homolysis_kj_per_mol": 350}
{"bond": "C-H", "radicals_formed": "CC(=O)N[CH]c1cccc(C2CO2)c1 + hydrogen atom ([H])", "enthalpy_of_homolysis_kj_per_mol": 346}

**CCC=NCF**

{"bond": "C-F", "radicals_formed": "[CH2]N=CCC + fluorine atom ([F])", "enthalpy_of_homolysis_kj_per_mol": 441}
{"bond": "C-H", "radicals_formed": "[CH2]CC=NCF + hydrogen atom ([H])", "enthalpy_of_homolysis_kj_per_mol": 429}
{"bond": "C-H", "radicals_formed": "CC[C]=NCF + hydrogen atom ([H])", "enthalpy_of_homolysis_kj_per_mol": 416}
{"bond": "C-C", "radicals_formed": "ethyl radical ([CH2]C) + [CH]=NCF", "enthalpy_of_homolysis_kj_per_mol": 389}
{"bond": "C-H", "radicals_formed": "C[CH]C=NCF + hydrogen atom ([H])", "enthalpy_of_homolysis_kj_per_mol": 366}
{"bond": "C-H", "radicals_formed": "CCC=N[CH]F + hydrogen atom ([H])", "enthalpy_of_homolysis_kj_per_mol": 361}
{"bond": "C-N", "radicals_formed": "CCC=[N] + [CH2]F", "enthalpy_of_homolysis_kj_per_mol": 339}
{"bond": "C-C", "radicals_formed": "methyl radical ([CH3]) + [CH2]C=NCF", "enthalpy_of_homolysis_kj_per_mol": 331}

**CCc1ccccc1C#CCO**

{"bond": "C-C", "radicals_formed": "CCc1[c]cccc1 + [C]#CCO", "enthalpy_of_homolysis_kj_per_mol": 588}
{"bond": "C-C", "radicals_formed": "[C]#Cc1ccccc1CC + [CH2]O", "enthalpy_of_homolysis_kj_per_mol": 487}
{"bond": "C-H", "radicals_formed": "CCc1ccc[c]c1C#CCO + hydrogen atom ([H])", "enthalpy_of_homolysis_kj_per_mol": 475}
{"bond": "C-H", "radicals_formed": "CCc1cc[c]cc1C#CCO + hydrogen atom ([H])", "enthalpy_of_homolysis_kj_per_mol": 473}
{"bond": "C-H", "radicals_formed": "CCc1c[c]ccc1C#CCO + hydrogen atom ([H])", "enthalpy_of_homolysis_kj_per_mol": 472}
{"bond": "C-H", "radicals_formed": "CCc1[c]cccc1C#CCO + hydrogen atom ([H])", "enthalpy_of_homolysis_kj_per_mol": 471}
{"bond": "O-H", "radicals_formed": "CCc1ccccc1C#CC[O] + hydrogen atom ([H])", "enthalpy_of_homolysis_kj_per_mol": 444}
{"bond": "C-C", "radicals_formed": "ethyl radical ([CH2]C) + OCC#Cc1[c]cccc1", "enthalpy_of_homolysis_kj_per_mol": 436}
{"bond": "C-H", "radicals_formed": "[CH2]Cc1ccccc1C#CCO + hydrogen atom ([H])", "enthalpy_of_homolysis_kj_per_mol": 427}
{"bond": "C-H", "radicals_formed": "C[CH]c1ccccc1C#CCO + hydrogen atom ([H])", "enthalpy_of_homolysis_kj_per_mol": 365}
{"bond": "C-H", "radicals_formed": "CCc1ccccc1C#C[CH]O + hydrogen atom ([H])", "enthalpy_of_homolysis_kj_per_mol": 346}
{"bond": "C-O", "radicals_formed": "[CH2]C#Cc1ccccc1CC + hydroxyl radical ([OH])", "enthalpy_of_homolysis_kj_per_mol": 326}
{"bond": "C-C", "radicals_formed": "methyl radical ([CH3]) + [CH2]c1ccccc1C#CCO", "enthalpy_of_homolysis_kj_per_mol": 324}

**NCOC(=O)CCl**

{"bond": "N-H", "radicals_formed": "[NH]COC(=O)CCl + hydrogen atom ([H])", "enthalpy_of_homolysis_kj_per_mol": 435}
{"bond": "C-O", "radicals_formed": "NC[O] + O=[C]CCl", "enthalpy_of_homolysis_kj_per_mol": 409}
{"bond": "C-H", "radicals_formed": "N[CH]OC(=O)CCl + hydrogen atom ([H])", "enthalpy_of_homolysis_kj_per_mol": 407}
{"bond": "C-H", "radicals_formed": "NCOC(=O)[CH]Cl + hydrogen atom ([H])", "enthalpy_of_homolysis_kj_per_mol": 382}
{"bond": "C-N", "radicals_formed": "amino radical ([NH2]) + [CH2]OC(=O)CCl", "enthalpy_of_homolysis_kj_per_mol": 381}
{"bond": "C-O", "radicals_formed": "[CH2]N + [O]C(=O)CCl", "enthalpy_of_homolysis_kj_per_mol": 368}
{"bond": "C-C", "radicals_formed": "NCO[C]=O + [CH2]Cl", "enthalpy_of_homolysis_kj_per_mol": 361}
{"bond": "C-Cl", "radicals_formed": "[CH2]C(=O)OCN + chlorine atom ([Cl])", "enthalpy_of_homolysis_kj_per_mol": 320}

**CC(=S)OCc1cccs1**

{"bond": "C-H", "radicals_formed": "CC(=S)OCc1cc[c]s1 + hydrogen atom ([H])", "enthalpy_of_homolysis_kj_per_mol": 491}
{"bond": "C-H", "radicals_formed": "CC(=S)OCc1c[c]cs1 + hydrogen atom ([H])", "enthalpy_of_homolysis_kj_per_mol": 484}
{"bond": "C-H", "radicals_formed": "CC(=S)OCc1[c]ccs1 + hydrogen atom ([H])", "enthalpy_of_homolysis_kj_per_mol": 483}
{"bond": "C-C", "radicals_formed": "[CH2]OC(C)=S + [c]1cccs1", "enthalpy_of_homolysis_kj_per_mol": 445}
{"bond": "C-O", "radicals_formed": "C[C]=S + [O]Cc1cccs1", "enthalpy_of_homolysis_kj_per_mol": 402}
{"bond": "C-H", "radicals_formed": "[CH2]C(=S)OCc1cccs1 + hydrogen atom ([H])", "enthalpy_of_homolysis_kj_per_mol": 383}
{"bond": "C-C", "radicals_formed": "methyl radical ([CH3]) + S=[C]OCc1cccs1", "enthalpy_of_homolysis_kj_per_mol": 376}
{"bond": "C-H", "radicals_formed": "CC(=S)O[CH]c1cccs1 + hydrogen atom ([H])", "enthalpy_of_homolysis_kj_per_mol": 353}
{"bond": "C-O", "radicals_formed": "CC([O])=S + [CH2]c1cccs1", "enthalpy_of_homolysis_kj_per_mol": 203}

**CS(=O)(=O)CC(Cl)c1ccccc1**

{"bond": "C-H", "radicals_formed": "CS(=O)(=O)CC(Cl)c1cc[c]cc1 + hydrogen atom ([H])", "enthalpy_of_homolysis_kj_per_mol": 473}
{"bond": "C-H", "radicals_formed": "CS(=O)(=O)CC(Cl)c1[c]cccc1 + hydrogen atom ([H])", "enthalpy_of_homolysis_kj_per_mol": 473}
{"bond": "C-H", "radicals_formed": "CS(=O)(=O)CC(Cl)c1c[c]ccc1 + hydrogen atom ([H])", "enthalpy_of_homolysis_kj_per_mol": 473}
{"bond": "C-H", "radicals_formed": "[CH2]S(=O)(=O)CC(Cl)c1ccccc1 + hydrogen atom ([H])", "enthalpy_of_homolysis_kj_per_mol": 438}
{"bond": "C-H", "radicals_formed": "CS(=O)(=O)[CH]C(Cl)c1ccccc1 + hydrogen atom ([H])", "enthalpy_of_homolysis_kj_per_mol": 423}
{"bond": "C-C", "radicals_formed": "CS(=O)(=O)C[CH]Cl + phenyl radical ([c]1ccccc1)", "enthalpy_of_homolysis_kj_per_mol": 417}
{"bond": "C-H", "radicals_formed": "CS(=O)(=O)C[C](Cl)c1ccccc1 + hydrogen atom ([H])", "enthalpy_of_homolysis_kj_per_mol": 359}
{"bond": "C-C", "radicals_formed": "[CH2]S(C)(=O)=O + Cl[CH]c1ccccc1", "enthalpy_of_homolysis_kj_per_mol": 333}
{"bond": "C-S", "radicals_formed": "methyl radical ([CH3]) + O=[S](=O)CC(Cl)c1ccccc1", "enthalpy_of_homolysis_kj_per_mol": 304}
{"bond": "C-S", "radicals_formed": "C[S](=O)=O + [CH2]C(Cl)c1ccccc1", "enthalpy_of_homolysis_kj_per_mol": 300}
{"bond": "C-Cl", "radicals_formed": "CS(=O)(=O)C[CH]c1ccccc1 + chlorine atom ([Cl])", "enthalpy_of_homolysis_kj_per_mol": 296}

**CC(C)(C)c1c[nH]c2ccccc12**

{"bond": "C-H", "radicals_formed": "CC(C)(C)c1[c][nH]c2ccccc12 + hydrogen atom ([H])", "enthalpy_of_homolysis_kj_per_mol": 496}
{"bond": "C-H", "radicals_formed": "CC(C)(C)c1c[nH]c2[c]cccc12 + hydrogen atom ([H])", "enthalpy_of_homolysis_kj_per_mol": 474}
{"bond": "C-H", "radicals_formed": "CC(C)(C)c1c[nH]c2cc[c]cc12 + hydrogen atom ([H])", "enthalpy_of_homolysis_kj_per_mol": 473}
{"bond": "C-H", "radicals_formed": "CC(C)(C)c1c[nH]c2c[c]ccc12 + hydrogen atom ([H])", "enthalpy_of_homolysis_kj_per_mol": 472}
{"bond": "C-H", "radicals_formed": "CC(C)(C)c1c[nH]c2ccc[c]c12 + hydrogen atom ([H])", "enthalpy_of_homolysis_kj_per_mol": 468}
{"bond": "C-C", "radicals_formed": "tert-butyl radical (C[C](C)C) + [c]1c[nH]c2ccccc12", "enthalpy_of_homolysis_kj_per_mol": 445}
{"bond": "C-H", "radicals_formed": "[CH2]C(C)(C)c1c[nH]c2ccccc12 + hydrogen atom ([H])", "enthalpy_of_homolysis_kj_per_mol": 427}
{"bond": "N-H", "radicals_formed": "CC(C)(C)C1=C[N]c2ccccc21 + hydrogen atom ([H])", "enthalpy_of_homolysis_kj_per_mol": 378}
{"bond": "C-C", "radicals_formed": "methyl radical ([CH3]) + C[C](C)c1c[nH]c2ccccc12", "enthalpy_of_homolysis_kj_per_mol": 322}

**CC(=O)CCCC(C)Cl**

{"bond": "C-H", "radicals_formed": "[CH2]C(Cl)CCCC(C)=O + hydrogen atom ([H])", "enthalpy_of_homolysis_kj_per_mol": 429}
{"bond": "C-H", "radicals_formed": "CC(=O)C[CH]CC(C)Cl + hydrogen atom ([H])", "enthalpy_of_homolysis_kj_per_mol": 416}
{"bond": "C-H", "radicals_formed": "CC(=O)CC[CH]C(C)Cl + hydrogen atom ([H])", "enthalpy_of_homolysis_kj_per_mol": 408}
{"bond": "C-H", "radicals_formed": "[CH2]C(=O)CCCC(C)Cl + hydrogen atom ([H])", "enthalpy_of_homolysis_kj_per_mol": 406}
{"bond": "C-H", "radicals_formed": "C[C](Cl)CCCC(C)=O + hydrogen atom ([H])", "enthalpy_of_homolysis_kj_per_mol": 403}
{"bond": "C-H", "radicals_formed": "CC(=O)[CH]CCC(C)Cl + hydrogen atom ([H])", "enthalpy_of_homolysis_kj_per_mol": 386}
{"bond": "C-C", "radicals_formed": "[CH2]CC(C)=O + [CH2]C(C)Cl", "enthalpy_of_homolysis_kj_per_mol": 375}
{"bond": "C-C", "radicals_formed": "[CH2]CCC(C)=O + C[CH]Cl", "enthalpy_of_homolysis_kj_per_mol": 371}
{"bond": "C-C", "radicals_formed": "CC(=O)CCC[CH]Cl + methyl radical ([CH3])", "enthalpy_of_homolysis_kj_per_mol": 371}
{"bond": "C-Cl", "radicals_formed": "C[CH]CCCC(C)=O + chlorine atom ([Cl])", "enthalpy_of_homolysis_kj_per_mol": 361}
{"bond": "C-C", "radicals_formed": "methyl radical ([CH3]) + CC(Cl)CCC[C]=O", "enthalpy_of_homolysis_kj_per_mol": 355}
{"bond": "C-C", "radicals_formed": "[CH2]C(C)=O + [CH2]CC(C)Cl", "enthalpy_of_homolysis_kj_per_mol": 354}
{"bond": "C-C", "radicals_formed": "acetyl radical (C[C]=O) + [CH2]CCC(C)Cl", "enthalpy_of_homolysis_kj_per_mol": 352}